## Torsional energies (computed, gas phase, the rest relaxed at each angle, atoms numbered as in the SMILES, hydrogens last, from a machine-learned potential, ±0.004 eV)

### C/N=C/CCF

{"n2_c3_c4_c5_angle_degrees": 0, "torsional_energy_ev": 0.035}
{"n2_c3_c4_c5_angle_degrees": 15, "torsional_energy_ev": 0.023}
{"n2_c3_c4_c5_angle_degrees": 30, "torsional_energy_ev": 0.026}
{"n2_c3_c4_c5_angle_degrees": 45, "torsional_energy_ev": 0.034}
{"n2_c3_c4_c5_angle_degrees": 60, "torsional_energy_ev": 0.035}
{"n2_c3_c4_c5_angle_degrees": 75, "torsional_energy_ev": 0.026}
{"n2_c3_c4_c5_angle_degrees": 90, "torsional_energy_ev": 0.013}
{"n2_c3_c4_c5_angle_degrees": 105, "torsional_energy_ev": 0.002}
{"n2_c3_c4_c5_angle_degrees": 120, "torsional_energy_ev": 0.000}
{"n2_c3_c4_c5_angle_degrees": 135, "torsional_energy_ev": 0.009}
{"n2_c3_c4_c5_angle_degrees": 150, "torsional_energy_ev": 0.028}
{"n2_c3_c4_c5_angle_degrees": 165, "torsional_energy_ev": 0.049}
{"n2_c3_c4_c5_angle_degrees": 180, "torsional_energy_ev": 0.059}
{"n2_c3_c4_c5_angle_degrees": 195, "torsional_energy_ev": 0.049}
{"n2_c3_c4_c5_angle_degrees": 210, "torsional_energy_ev": 0.028}
{"n2_c3_c4_c5_angle_degrees": 225, "torsional_energy_ev": 0.009}
{"n2_c3_c4_c5_angle_degrees": 240, "torsional_energy_ev": 0.000}
{"n2_c3_c4_c5_angle_degrees": 255, "torsional_energy_ev": 0.002}
{"n2_c3_c4_c5_angle_degrees": 270, "torsional_energy_ev": 0.013}
{"n2_c3_c4_c5_angle_degrees": 285, "torsional_energy_ev": 0.026}
{"n2_c3_c4_c5_angle_degrees": 300, "torsional_energy_ev": 0.035}
{"n2_c3_c4_c5_angle_degrees": 315, "torsional_energy_ev": 0.034}
{"n2_c3_c4_c5_angle_degrees": 330, "torsional_energy_ev": 0.026}
{"n2_c3_c4_c5_angle_degrees": 345, "torsional_energy_ev": 0.023}

### CS(=O)(=O)Cc1ccc(C#N)cc1

{"c1_s2_c5_c6_angle_degrees": 0, "torsional_energy_ev": 0.156}
{"c1_s2_c5_c6_angle_degrees": 15, "torsional_energy_ev": 0.129}
{"c1_s2_c5_c6_angle_degrees": 30, "torsional_energy_ev": 0.067}
{"c1_s2_c5_c6_angle_degrees": 45, "torsional_energy_ev": 0.014}
{"c1_s2_c5_c6_angle_degrees": 60, "torsional_energy_ev": 0.000}
{"c1_s2_c5_c6_angle_degrees": 75, "torsional_energy_ev": 0.026}
{"c1_s2_c5_c6_angle_degrees": 90, "torsional_energy_ev": 0.083}
{"c1_s2_c5_c6_angle_degrees": 105, "torsional_energy_ev": 0.147}
{"c1_s2_c5_c6_angle_degrees": 120, "torsional_energy_ev": 0.184}
{"c1_s2_c5_c6_angle_degrees": 135, "torsional_energy_ev": 0.165}
{"c1_s2_c5_c6_angle_degrees": 150, "torsional_energy_ev": 0.108}
{"c1_s2_c5_c6_angle_degrees": 165, "torsional_energy_ev": 0.056}
{"c1_s2_c5_c6_angle_degrees": 180, "torsional_energy_ev": 0.035}
{"c1_s2_c5_c6_angle_degrees": 195, "torsional_energy_ev": 0.056}
{"c1_s2_c5_c6_angle_degrees": 210, "torsional_energy_ev": 0.108}
{"c1_s2_c5_c6_angle_degrees": 225, "torsional_energy_ev": 0.165}
{"c1_s2_c5_c6_angle_degrees": 240, "torsional_energy_ev": 0.184}
{"c1_s2_c5_c6_angle_degrees": 255, "torsional_energy_ev": 0.147}
{"c1_s2_c5_c6_angle_degrees": 270, "torsional_energy_ev": 0.083}
{"c1_s2_c5_c6_angle_degrees": 285, "torsional_energy_ev": 0.026}
{"c1_s2_c5_c6_angle_degrees": 300, "torsional_energy_ev": 0.000}
{"c1_s2_c5_c6_angle_degrees": 315, "torsional_energy_ev": 0.014}
{"c1_s2_c5_c6_angle_degrees": 330, "torsional_energy_ev": 0.067}
{"c1_s2_c5_c6_angle_degrees": 345, "torsional_energy_ev": 0.129}

### N#CC/C=N/N

{"c2_c3_c4_n5_angle_degrees": 0, "torsional_energy_ev": 0.066}
{"c2_c3_c4_n5_angle_degrees": 15, "torsional_energy_ev": 0.070}
{"c2_c3_c4_n5_angle_degrees": 30, "torsional_energy_ev": 0.085}
{"c2_c3_c4_n5_angle_degrees": 45, "torsional_energy_ev": 0.102}
{"c2_c3_c4_n5_angle_degrees": 60, "torsional_energy_ev": 0.103}
{"c2_c3_c4_n5_angle_degrees": 75, "torsional_energy_ev": 0.081}
{"c2_c3_c4_n5_angle_degrees": 90, "torsional_energy_ev": 0.046}
{"c2_c3_c4_n5_angle_degrees": 105, "torsional_energy_ev": 0.015}
{"c2_c3_c4_n5_angle_degrees": 120, "torsional_energy_ev": 0.000}
{"c2_c3_c4_n5_angle_degrees": 135, "torsional_energy_ev": 0.003}
{"c2_c3_c4_n5_angle_degrees": 150, "torsional_energy_ev": 0.023}
{"c2_c3_c4_n5_angle_degrees": 165, "torsional_energy_ev": 0.048}
{"c2_c3_c4_n5_angle_degrees": 180, "torsional_energy_ev": 0.063}
{"c2_c3_c4_n5_angle_degrees": 195, "torsional_energy_ev": 0.048}
{"c2_c3_c4_n5_angle_degrees": 210, "torsional_energy_ev": 0.023}
{"c2_c3_c4_n5_angle_degrees": 225, "torsional_energy_ev": 0.003}
{"c2_c3_c4_n5_angle_degrees": 240, "torsional_energy_ev": 0.000}
{"c2_c3_c4_n5_angle_degrees": 255, "torsional_energy_ev": 0.015}
{"c2_c3_c4_n5_angle_degrees": 270, "torsional_energy_ev": 0.046}
{"c2_c3_c4_n5_angle_degrees": 285, "torsional_energy_ev": 0.081}
{"c2_c3_c4_n5_angle_degrees": 300, "torsional_energy_ev": 0.103}
{"c2_c3_c4_n5_angle_degrees": 315, "torsional_energy_ev": 0.102}
{"c2_c3_c4_n5_angle_degrees": 330, "torsional_energy_ev": 0.085}
{"c2_c3_c4_n5_angle_degrees": 345, "torsional_energy_ev": 0.070}

### Clc1ccc([C@@H]2CN2)cc1

{"c4_c5_c6_c7_angle_degrees": 0, "torsional_energy_ev": 0.100}
{"c4_c5_c6_c7_angle_degrees": 15, "torsional_energy_ev": 0.068}
{"c4_c5_c6_c7_angle_degrees": 30, "torsional_energy_ev": 0.027}
{"c4_c5_c6_c7_angle_degrees": 45, "torsional_energy_ev": 0.003}
{"c4_c5_c6_c7_angle_degrees": 60, "torsional_energy_ev": 0.000}
{"c4_c5_c6_c7_angle_degrees": 75, "torsional_energy_ev": 0.012}
{"c4_c5_c6_c7_angle_degrees": 90, "torsional_energy_ev": 0.031}
{"c4_c5_c6_c7_angle_degrees": 105, "torsional_energy_ev": 0.055}
{"c4_c5_c6_c7_angle_degrees": 120, "torsional_energy_ev": 0.077}
{"c4_c5_c6_c7_angle_degrees": 135, "torsional_energy_ev": 0.095}
{"c4_c5_c6_c7_angle_degrees": 150, "torsional_energy_ev": 0.107}
{"c4_c5_c6_c7_angle_degrees": 165, "torsional_energy_ev": 0.112}
{"c4_c5_c6_c7_angle_degrees": 180, "torsional_energy_ev": 0.099}
{"c4_c5_c6_c7_angle_degrees": 195, "torsional_energy_ev": 0.064}
{"c4_c5_c6_c7_angle_degrees": 210, "torsional_energy_ev": 0.026}
{"c4_c5_c6_c7_angle_degrees": 225, "torsional_energy_ev": 0.003}
{"c4_c5_c6_c7_angle_degrees": 240, "torsional_energy_ev": 0.000}
{"c4_c5_c6_c7_angle_degrees": 255, "torsional_energy_ev": 0.011}
{"c4_c5_c6_c7_angle_degrees": 270, "torsional_energy_ev": 0.032}
{"c4_c5_c6_c7_angle_degrees": 285, "torsional_energy_ev": 0.056}
{"c4_c5_c6_c7_angle_degrees": 300, "torsional_energy_ev": 0.079}
{"c4_c5_c6_c7_angle_degrees": 315, "torsional_energy_ev": 0.096}
{"c4_c5_c6_c7_angle_degrees": 330, "torsional_energy_ev": 0.108}
{"c4_c5_c6_c7_angle_degrees": 345, "torsional_energy_ev": 0.112}